Bonds broken and formed (calculated, gas phase, 298.15 K, bond dissociation enthalpies in kcal/mol, from a machine-learned potential, ±0.5 kcal/mol)

CC1(C(N)=O)OCCO1 + CCl (chloromethane) → C (methane) + NC(=O)C1(CCl)OCCO1
Broken: H-C in CC1(C(N)=O)OCCO1 104.4, C-Cl in CCl (chloromethane) 83.6
Formed: H-C in C (methane) 104.7, C-Cl in NC(=O)C1(CCl)OCCO1 85.7
ΔH = 188.0 - 190.4 = -2.4 kcal/mol